**Geometry, computed (gas phase, Å, at the energy minimum)**

FC(F)(F)/N=C\C=C\Cl, C4H3ClF3N

Rotational constants (GHz): 3.805, 0.552, 0.526

12
FC(F)(F)/N=C\C=C\Cl C4H3ClF3N
H -0.935 -1.811 -1.943
F 1.560 1.476 0.726
H -1.493 0.341 -1.251
C -0.722 0.375 -0.484
N -0.670 1.464 0.185
H 0.890 -0.887 0.362
Cl 0.733 -3.302 -1.173
F 0.171 0.656 2.162
C 0.099 -0.822 -0.370
C 0.310 1.583 1.202
C -0.153 -1.841 -1.198
F 0.210 2.769 1.782

C#Cc1nocc1Nc1snnc1[C@@H](CCl)CC(C)(C)C, C14H17ClN4OS

Rotational constants (GHz): 0.320, 0.206, 0.181

38
C#Cc1nocc1Nc1snnc1[C@@H](CCl)CC(C)(C)C C14H17ClN4OS
H 1.384 1.927 -3.295
H 1.066 -1.402 -1.734
H -0.387 1.085 -0.201
H -3.443 -1.224 0.379
C -0.353 2.676 3.764
C 0.105 -1.545 1.078
H 2.105 -0.279 -2.603
C 1.458 0.781 3.675
H 0.195 0.002 -4.303
C -2.927 -0.315 0.087
H -1.101 3.430 3.784
S 0.824 -3.072 1.328
H 1.782 -0.023 -0.887
H -1.984 -1.128 -1.565
H -3.580 0.301 -0.527
H 1.121 2.367 -1.606
N -0.869 -2.943 -0.450
H -0.171 2.594 -2.790
N 2.513 0.688 4.453
C 0.142 0.523 -2.207
C 1.339 -0.351 -1.829
H -0.347 0.268 1.856
N 0.397 -0.412 1.792
C -1.635 -0.629 -0.656
C 1.393 -0.297 2.740
N -0.078 -3.796 0.094
C -0.803 -1.673 0.038
C 0.513 1.837 3.773
C -0.510 -0.031 -3.472
O 3.167 -0.452 4.055
C 2.497 -1.033 3.033
Cl -2.669 0.616 1.603
H -1.386 0.558 -3.752
H -0.818 -1.070 -3.349
H -1.639 1.371 -1.382
C 0.648 1.938 -2.491
H 2.934 -1.929 2.634
C -0.885 0.643 -1.066

C[C@@H](c1nnc(CCO)o1)n1ncnc1C(=O)NC(N)=O, C10H13N7O4

Rotational constants (GHz): 0.612, 0.138, 0.130

34
C[C@@H](c1nnc(CCO)o1)n1ncnc1C(=O)NC(N)=O C10H13N7O4
C -1.495 4.183 0.216
N -1.797 2.079 -1.087
C -0.529 -0.530 1.054
C 2.108 -4.671 -1.748
C -0.936 -0.536 2.518
H 0.782 -6.001 -2.459
H -3.321 4.506 -0.875
H -0.477 0.297 3.044
H -2.019 -0.455 2.595
H -0.939 -1.384 0.524
H -2.332 5.952 -0.650
C -1.425 2.723 -0.032
O -0.004 -3.095 -0.401
N 2.183 -3.483 -0.981
H -1.950 4.354 1.193
H 3.118 -3.113 -0.872
H 0.076 -4.703 -1.500
H 3.821 0.414 1.430
C 2.939 -0.129 1.143
H -1.761 3.829 -2.384
O 3.128 -5.140 -2.200
H -0.621 -1.468 2.981
O -1.705 4.760 -2.145
C 1.682 -1.580 0.314
C -2.297 4.888 -0.873
N 0.871 -5.176 -1.898
C -0.995 0.687 0.330
N -1.517 0.730 -0.846
O -0.905 1.906 0.917
N 0.927 -0.651 0.932
N 2.966 -1.278 0.432
N 1.726 0.290 1.469
H -0.481 4.583 0.249
C 1.179 -2.790 -0.388

COC(=O)[C@@](C)(Oc1nnc(NC(=O)c2nncs2)[nH]1)C(F)F, C10H10F2N6O4S

Rotational constants (GHz): 0.684, 0.087, 0.083

33
COC(=O)[C@@](C)(Oc1nnc(NC(=O)c2nncs2)[nH]1)C(F)F C10H10F2N6O4S
H 3.303 0.385 -0.652
N -4.553 1.777 5.092
O 2.197 0.776 -3.301
H 3.809 -1.312 -0.564
N 0.239 1.458 1.124
F 1.030 -2.695 -3.028
C 1.586 1.742 -4.169
H 4.077 -0.380 -2.051
C 0.679 -0.388 0.093
H 2.409 2.266 -4.641
S -4.790 -0.661 4.352
O 0.133 0.138 -2.679
H -6.128 0.686 5.923
N 1.095 0.836 0.212
H -0.969 -1.467 0.971
C 2.203 -2.298 -2.498
C -2.546 -0.160 2.763
C -3.542 0.340 3.745
H 0.974 2.424 -3.586
H -1.714 1.701 2.795
C -0.620 0.556 1.488
O -2.576 -1.309 2.352
F 3.072 -2.124 -3.520
N -0.400 -0.640 0.879
H 2.575 -3.085 -1.843
H 0.968 1.241 -4.908
N -3.541 1.557 4.207
C -5.279 0.706 5.260
C 1.327 0.044 -2.610
O 1.171 -1.372 -0.664
N -1.640 0.776 2.396
C 3.404 -0.536 -1.213
C 2.047 -0.984 -1.725

C=C[C@@H]1[C@@H](S(C)(=O)=O)CC[C@]1(CCO)C(=O)O, C11H18O5S

Rotational constants (GHz): 0.756, 0.313, 0.276

35
C=C[C@@H]1[C@@H](S(C)(=O)=O)CC[C@]1(CCO)C(=O)O C11H18O5S
C 1.738 1.523 0.272
C -0.356 0.005 0.123
H 2.744 1.629 -0.138
O -2.909 -1.248 -2.654
H 0.594 1.228 -2.081
H 1.147 2.353 -0.123
C 1.038 0.269 -1.807
C -0.637 -0.522 1.499
C 0.087 -0.864 -2.171
O 2.366 0.524 2.423
C -3.625 -0.479 -0.289
C 1.131 0.225 -0.265
H 0.782 1.726 2.197
O 1.541 -2.106 0.252
H -0.822 0.991 0.022
S -2.492 -0.329 -1.633
O 3.300 -0.761 -0.030
C 1.967 -0.997 0.055
H -3.652 -1.514 0.040
H 3.721 -1.622 0.089
O -2.358 1.068 -1.953
C 1.785 1.652 1.787
H 2.013 0.192 -2.285
H -1.093 -1.919 -0.652
H 2.322 2.567 2.052
H -0.216 -1.489 1.739
H 3.255 0.416 2.077
H -1.801 1.097 2.193
H -4.590 -0.183 -0.695
C -1.376 0.122 2.401
H -1.562 -0.300 3.378
H 0.607 -1.819 -2.211
H -3.327 0.180 0.519
C -0.924 -0.902 -1.001
H -0.397 -0.712 -3.133

C[S@@](=O)/C=N/CC#N, C4H6N2OS

Rotational constants (GHz): 4.522, 0.752, 0.691

14
C[S@@](=O)/C=N/CC#N C4H6N2OS
S 2.045 0.384 0.574
N -0.508 0.746 -0.184
H -1.916 1.794 -1.292
N -3.554 -0.752 -0.462
H 1.977 -0.810 2.598
C 0.641 0.391 -0.564
O 3.105 -0.372 -0.126
C -1.553 0.771 -1.200
H 0.349 -0.239 2.113
H 1.086 -1.666 1.305
H -1.204 0.435 -2.181
C -2.674 -0.075 -0.780
C 1.273 -0.705 1.778
H 0.933 0.098 -1.578